Enthalpies of isomers of C10H19NS, calculated (isolated molecules, 298.15 K, from a machine-learned potential, ±0.2 kcal/mol):

isomer: ΔH relative to the lowest isomer listed (kcal/mol)
C1CCN[C@@H]2CSCC[C@@H]2CC1: 0.0
C1CCN[C@@H]2CSCC[C@H]2CC1: 0.5